Deprotonation enthalpies, calculated (gas phase, 298.15 K, from a machine-learned potential, ±1.8 kJ/mol)

CC(=O)OC(F)Cl

| ion formed | atom | deprotonation enthalpy (kJ/mol) |
| --- | --- | --- |
| [CH2-]C(=O)OC(F)Cl | C | 1475 |

CSC(O)C(C)O

| ion formed | atom | deprotonation enthalpy (kJ/mol) |
| --- | --- | --- |
| CSC([O-])C(C)O | O | 1464 |
| CSC(O)C(C)[O-] | O | 1487 |

C#CCC(O)=CN(C)C

| ion formed | atom | deprotonation enthalpy (kJ/mol) |
| --- | --- | --- |
| C#CCC([O-])=CN(C)C | O | 1486 |
| [C-]#CCC(O)=CN(C)C | C | 1556 |